## Conformers (calculated, gas phase, atoms numbered as in the SMILES, hydrogens last, ±0.4 kJ/mol)

### C[Si](C)(C)[C@@]12C[C@]1(CN)C[C@@H](Cl)[C@@]2(N)NOC=O

conformer,shape,ΔE (kJ/mol)
1,C1-Si2-C5-C6 -157°; C6-C7-C8-N9 127°; C7-C8-N9-H32 52°; C11-C13-N14-H37 58°; C11-C13-N15-O16 52°,0.0
2,C1-Si2-C5-C6 113°; C6-C7-C8-N9 -82°; C7-C8-N9-H32 -63°; C11-C13-N14-H37 62°; C11-C13-N15-O16 -77°; hydrogen bond N15-H···O18 2.05 Å,0.4
3,C1-Si2-C5-C6 -6°; C6-C7-C8-N9 157°; C7-C8-N9-H32 -170°; C11-C13-N14-H37 60°; C11-C13-N15-O16 -70°; hydrogen bond N15-H···O18 2.05 Å,1.6
4,C1-Si2-C5-C6 -25°; C6-C7-C8-N9 126°; C7-C8-N9-H32 163°; C11-C13-N14-H37 67°; C11-C13-N15-O16 -169°; hydrogen bond N15-H···O18 2.07 Å,8.6
5,C1-Si2-C5-C6 75°; C6-C7-C8-N9 143°; C7-C8-N9-H32 -53°; C11-C13-N14-H37 -169°; C11-C13-N15-O16 -60°,11.0

### O=C(C[C@@H]1CO1)/N=C\c1ccc(Cl)cc1

conformer,shape,ΔE (kJ/mol)
1,O1-C2-C3-C4 24°; C2-C3-C4-C5 147°; O1-C2-N7-C8 -85°; N7-C8-C9-C10 172°,0.0
2,O1-C2-C3-C4 21°; C2-C3-C4-C5 147°; O1-C2-N7-C8 -98°; N7-C8-C9-C10 9°,0.1
3,O1-C2-C3-C4 -16°; C2-C3-C4-C5 -95°; O1-C2-N7-C8 97°; N7-C8-C9-C10 158°,3.8

### COC(=O)[C@@]1(F)CCCC[C@H](F)C1

conformer,shape,ΔE (kJ/mol)
1,C1-O2-C3-O4 -1°; O2-C3-C5-F6 12°,0.0
2,C1-O2-C3-O4 1°; O2-C3-C5-F6 174°,2.4
3,C1-O2-C3-O4 0°; O2-C3-C5-F6 -14°,4.8
4,C1-O2-C3-O4 -2°; O2-C3-C5-F6 -52°,5.5
5,C1-O2-C3-O4 1°; O2-C3-C5-F6 -13°,10.3

### C=C[C@@H](OC(=O)CC#N)OC(F)(F)F

conformer,shape,ΔE (kJ/mol)
1,C1-C2-C3-O4 7°; C2-C3-O4-C5 -130°; C3-O4-C5-O6 0°; O4-C5-C7-C8 -46°; C2-C3-O10-C11 157°,0.0
2,C1-C2-C3-O4 11°; C2-C3-O4-C5 -130°; C3-O4-C5-O6 7°; O4-C5-C7-C8 -169°; C2-C3-O10-C11 156°,3.9
3,C1-C2-C3-O4 112°; C2-C3-O4-C5 -97°; C3-O4-C5-O6 2°; O4-C5-C7-C8 35°; C2-C3-O10-C11 152°,4.0
4,C1-C2-C3-O4 -122°; C2-C3-O4-C5 -93°; C3-O4-C5-O6 5°; O4-C5-C7-C8 -176°; C2-C3-O10-C11 150°,4.4
5,C1-C2-C3-O4 123°; C2-C3-O4-C5 -156°; C3-O4-C5-O6 5°; O4-C5-C7-C8 -179°; C2-C3-O10-C11 101°,7.0

### N#CC[C@@](N)(C#N)CCN

conformer,shape,ΔE (kJ/mol)
1,C2-C3-C4-N5 -55°; C3-C4-N5-H13 67°; C3-C4-C8-C9 -169°; C4-C8-C9-N10 -63°; C8-C9-N10-H19 170°; hydrogen bond N5-H···N10 2.15 Å,0.0
2,C2-C3-C4-N5 179°; C3-C4-N5-H13 -170°; C3-C4-C8-C9 -171°; C4-C8-C9-N10 -65°; C8-C9-N10-H19 -73°; hydrogen bond N5-H···N10 2.12 Å,0.4
3,C2-C3-C4-N5 65°; C3-C4-N5-H13 68°; C3-C4-C8-C9 -170°; C4-C8-C9-N10 -65°; C8-C9-N10-H19 173°; hydrogen bond N5-H···N10 2.12 Å,0.9
4,C2-C3-C4-N5 175°; C3-C4-N5-H13 59°; C3-C4-C8-C9 49°; C4-C8-C9-N10 57°; C8-C9-N10-H19 -178°; hydrogen bond N5-H···N10 2.19 Å,10.2
5,C2-C3-C4-N5 -56°; C3-C4-N5-H13 176°; C3-C4-C8-C9 59°; C4-C8-C9-N10 -83°; C8-C9-N10-H19 -69°,10.3

### COCOc1ccc2ccnnc2c1C(=O)O

conformer,shape,ΔE (kJ/mol)
1,C1-O2-C3-O4 70°; O2-C3-O4-C5 80°; C3-O4-C5-C6 -96°; C13-C14-C15-O16 166°; C14-C15-O17-H27 10°; hydrogen bond O17-H···N12 1.68 Å,0.0
2,C1-O2-C3-O4 -72°; O2-C3-O4-C5 -178°; C3-O4-C5-C6 86°; C13-C14-C15-O16 -163°; C14-C15-O17-H27 -12°; hydrogen bond O17-H···N12 1.69 Å,7.0
3,C1-O2-C3-O4 65°; O2-C3-O4-C5 68°; C3-O4-C5-C6 -1°; C13-C14-C15-O16 -100°; C14-C15-O17-H27 -178°,7.8
4,C1-O2-C3-O4 67°; O2-C3-O4-C5 78°; C3-O4-C5-C6 -21°; C13-C14-C15-O16 97°; C14-C15-O17-H27 178°,8.6
5,C1-O2-C3-O4 -176°; O2-C3-O4-C5 74°; C3-O4-C5-C6 -93°; C13-C14-C15-O16 164°; C14-C15-O17-H27 11°; hydrogen bond O17-H···N12 1.69 Å,9.8